# Vibrations (calculated, isolated molecules, harmonic)

## C#CC[C@@H]1CC[C@H]1C(=C)C, C10H14

Vibrational wavenumbers, cm⁻¹: 48, 57, 111, 152, 163, 209, 257, 285, 334, 359, 370, 481, 530, 570, 641, 647, 656, 702, 775, 797, 880, 906, 910, 926, 952, 965, 1003, 1034, 1048, 1066, 1089, 1120, 1141, 1220, 1229, 1246, 1266, 1267, 1274, 1304, 1335, 1383, 1400, 1417, 1448, 1474, 1488, 1489, 1502, 1509, 1701, 2173, 3025, 3027, 3037, 3054, 3065, 3068, 3078, 3086, 3120, 3125, 3133, 3146, 3233, 3463
Zero-point energy: 5.701 eV
Entropy at 298.15 K (vibrations below 60 cm^-1 counted as 60): 425.7 J/(mol K)
Rotational constants (GHz): 1.948, 0.957, 0.768

## C#CC[C@@H]1CC[C@@H]1C(C)=O, C9H12O

Vibrational wavenumbers, cm⁻¹: 38, 94, 98, 142, 156, 164, 261, 306, 343, 354, 408, 475, 578, 612, 645, 648, 672, 758, 789, 881, 899, 940, 954, 972, 996, 1026, 1047, 1093, 1114, 1144, 1195, 1199, 1219, 1261, 1269, 1273, 1300, 1318, 1377, 1393, 1409, 1474, 1475, 1484, 1485, 1498, 1759, 2172, 3037, 3039, 3066, 3072, 3077, 3081, 3092, 3111, 3130, 3147, 3161, 3462
Zero-point energy: 5.061 eV
Entropy at 298.15 K (vibrations below 60 cm^-1 counted as 60): 421.1 J/(mol K)
Rotational constants (GHz): 1.771, 1.151, 0.838